Conformers, calculated (isolated molecules, atoms numbered as in the SMILES, hydrogens last, from a machine-learned potential, ±0.4 kJ/mol)

C=C[C@@H](OC/C=C/c1ccncc1)OC(F)(F)F

conformer: shape | ΔE (kJ/mol)
1: C1-C2-C3-O4 127°; C2-C3-O4-C5 -168°; C3-O4-C5-C6 77°; O4-C5-C6-C7 11°; C6-C7-C8-C9 16° | 0.00
2: C1-C2-C3-O4 128°; C2-C3-O4-C5 -172°; C3-O4-C5-C6 175°; O4-C5-C6-C7 -1°; C6-C7-C8-C9 9° | 0.92
3: C1-C2-C3-O4 129°; C2-C3-O4-C5 -172°; C3-O4-C5-C6 172°; O4-C5-C6-C7 125°; C6-C7-C8-C9 -13° | 1.66
4: C1-C2-C3-O4 -131°; C2-C3-O4-C5 55°; C3-O4-C5-C6 166°; O4-C5-C6-C7 -6°; C6-C7-C8-C9 166° | 2.63
5: C1-C2-C3-O4 10°; C2-C3-O4-C5 -170°; C3-O4-C5-C6 -179°; O4-C5-C6-C7 -128°; C6-C7-C8-C9 167° | 2.93

C=C[C@@H](OC/C=C/c1ccncc1)P(C)C

1: C1-C2-C3-O4 -11°; C2-C3-O4-C5 -83°; C3-O4-C5-C6 -73°; O4-C5-C6-C7 120°; C6-C7-C8-C9 167° | 0.00
2: C1-C2-C3-O4 -13°; C2-C3-O4-C5 -80°; C3-O4-C5-C6 -180°; O4-C5-C6-C7 -125°; C6-C7-C8-C9 -168° | 2.60
3: C1-C2-C3-O4 -12°; C2-C3-O4-C5 -82°; C3-O4-C5-C6 173°; O4-C5-C6-C7 -133°; C6-C7-C8-C9 159° | 3.53
4: C1-C2-C3-O4 130°; C2-C3-O4-C5 -72°; C3-O4-C5-C6 -180°; O4-C5-C6-C7 -5°; C6-C7-C8-C9 162° | 4.91
5: C1-C2-C3-O4 -7°; C2-C3-O4-C5 -151°; C3-O4-C5-C6 80°; O4-C5-C6-C7 5°; C6-C7-C8-C9 -14° | 6.07

C=C[C@@H](OC/C=C\c1ccncc1)P(C)C

1: C1-C2-C3-O4 -13°; C2-C3-O4-C5 -80°; C3-O4-C5-C6 -77°; O4-C5-C6-C7 122°; C6-C7-C8-C9 45° | 0.00
2: C1-C2-C3-O4 -11°; C2-C3-O4-C5 -81°; C3-O4-C5-C6 -69°; O4-C5-C6-C7 129°; C6-C7-C8-C9 139° | 0.56
3: C1-C2-C3-O4 -13°; C2-C3-O4-C5 -82°; C3-O4-C5-C6 171°; O4-C5-C6-C7 145°; C6-C7-C8-C9 -147° | 0.86
4: C1-C2-C3-O4 -7°; C2-C3-O4-C5 -103°; C3-O4-C5-C6 73°; O4-C5-C6-C7 90°; C6-C7-C8-C9 -34° | 4.97
5: C1-C2-C3-O4 -4°; C2-C3-O4-C5 -154°; C3-O4-C5-C6 77°; O4-C5-C6-C7 -126°; C6-C7-C8-C9 139° | 7.15

C=C[C@@H](OC/C=C\c1ccncc1)S(C)(=O)=O

1: C1-C2-C3-O4 5°; C2-C3-O4-C5 -147°; C3-O4-C5-C6 72°; O4-C5-C6-C7 86°; C6-C7-C8-C9 149° | 0.00
2: C1-C2-C3-O4 1°; C2-C3-O4-C5 -108°; C3-O4-C5-C6 -66°; O4-C5-C6-C7 138°; C6-C7-C8-C9 40° | 1.38
3: C1-C2-C3-O4 -1°; C2-C3-O4-C5 -95°; C3-O4-C5-C6 -63°; O4-C5-C6-C7 129°; C6-C7-C8-C9 -50° | 5.32
4: C1-C2-C3-O4 157°; C2-C3-O4-C5 -151°; C3-O4-C5-C6 176°; O4-C5-C6-C7 62°; C6-C7-C8-C9 -130° | 5.67

C=C[C@@H](OC/C=C/c1ccncc1)c1cccs1

1: C1-C2-C3-O4 124°; C2-C3-O4-C5 -176°; C3-O4-C5-C6 65°; O4-C5-C6-C7 -121°; C6-C7-C8-C9 11° | 0.00
2: C1-C2-C3-O4 3°; C2-C3-O4-C5 -151°; C3-O4-C5-C6 -63°; O4-C5-C6-C7 128°; C6-C7-C8-C9 21° | 1.36
3: C1-C2-C3-O4 -2°; C2-C3-O4-C5 -174°; C3-O4-C5-C6 176°; O4-C5-C6-C7 0°; C6-C7-C8-C9 -176° | 4.13
4: C1-C2-C3-O4 122°; C2-C3-O4-C5 -171°; C3-O4-C5-C6 177°; O4-C5-C6-C7 125°; C6-C7-C8-C9 -169° | 4.51
5: C1-C2-C3-O4 -5°; C2-C3-O4-C5 -97°; C3-O4-C5-C6 -73°; O4-C5-C6-C7 122°; C6-C7-C8-C9 22° | 6.61

C=C[C@@H](S)OC/C=C/C

1: C1-C2-C3-S4 -124°; C2-C3-S4-H14 53°; C2-C3-O5-C6 161°; C3-O5-C6-C7 -79°; O5-C6-C7-C8 -8° | 0.00
2: C1-C2-C3-S4 -123°; C2-C3-S4-H14 52°; C2-C3-O5-C6 166°; C3-O5-C6-C7 178°; O5-C6-C7-C8 -1° | 1.33
3: C1-C2-C3-S4 16°; C2-C3-S4-H14 56°; C2-C3-O5-C6 165°; C3-O5-C6-C7 -66°; O5-C6-C7-C8 119° | 1.93
4: C1-C2-C3-S4 110°; C2-C3-S4-H14 54°; C2-C3-O5-C6 162°; C3-O5-C6-C7 -79°; O5-C6-C7-C8 -8° | 4.53
5: C1-C2-C3-S4 18°; C2-C3-S4-H14 55°; C2-C3-O5-C6 163°; C3-O5-C6-C7 175°; O5-C6-C7-C8 121° | 5.87